## Calculated bond dissociation enthalpy by substituent (gas phase, 298.15 K, machine-learned potential, ±0.5 kcal/mol)

| substituent | molecule | product | bond dissociation enthalpy (kcal/mol) |
| --- | --- | --- | --- |
| chloromethyl | O=[N+]([O-])C(Cl)CCCCl | O=[N+]([O-])[CH]CCCCl + [Cl] | 76.7 |
| cyano | N#CCCC(Cl)[N+](=O)[O-] | N#CCC[CH][N+](=O)[O-] + [Cl] | 76.2 |
| trifluoromethoxy | O=[N+]([O-])C(Cl)CCOC(F)(F)F | O=[N+]([O-])[CH]CCOC(F)(F)F + [Cl] | 76.6 |
| 4-(trifluoromethyl)phenyl | O=[N+]([O-])C(Cl)CCc1ccc(C(F)(F)F)cc1 | O=[N+]([O-])[CH]CCc1ccc(C(F)(F)F)cc1 + [Cl] | 77.1 |
| nitro | O=[N+]([O-])CCC(Cl)[N+](=O)[O-] | O=[N+]([O-])[CH]CC[N+](=O)[O-] + [Cl] | 75.2 |
| phenoxy | O=[N+]([O-])C(Cl)CCOc1ccccc1 | O=[N+]([O-])[CH]CCOc1ccccc1 + [Cl] | 76.8 |
| H | CCC(Cl)[N+](=O)[O-] | CC[CH][N+](=O)[O-] + [Cl] | 77.0 |

| substituent | molecule | product | bond dissociation enthalpy (kcal/mol) |
| --- | --- | --- | --- |
| acetoxy | CSc1cc2ccc(OC(C)=O)cc2o1 | CSc1[c]c2ccc(OC(C)=O)cc2o1 + [H] | 120.5 |
| amino | CSc1cc2ccc(N)cc2o1 | CSc1[c]c2ccc(N)cc2o1 + [H] | 120.2 |
| carbamoyl | CSc1cc2ccc(C(N)=O)cc2o1 | CSc1[c]c2ccc(C(N)=O)cc2o1 + [H] | 120.7 |
| methoxycarbonyl | COC(=O)c1ccc2cc(SC)oc2c1 | COC(=O)c1ccc2[c]c(SC)oc2c1 + [H] | 120.5 |
| hydroxy | CSc1cc2ccc(O)cc2o1 | CSc1[c]c2ccc(O)cc2o1 + [H] | 120.4 |
| vinyl | C=Cc1ccc2cc(SC)oc2c1 | C=Cc1ccc2[c]c(SC)oc2c1 + [H] | 120.5 |
| dimethylamino | CSc1cc2ccc(N(C)C)cc2o1 | CSc1[c]c2ccc(N(C)C)cc2o1 + [H] | 120.1 |
| fluoro | CSc1cc2ccc(F)cc2o1 | CSc1[c]c2ccc(F)cc2o1 + [H] | 120.6 |
| mercapto | CSc1cc2ccc(S)cc2o1 | CSc1[c]c2ccc(S)cc2o1 + [H] | 120.5 |
| chloro | CSc1cc2ccc(Cl)cc2o1 | CSc1[c]c2ccc(Cl)cc2o1 + [H] | 120.6 |
| formyl | CSc1cc2ccc(C=O)cc2o1 | CSc1[c]c2ccc(C=O)cc2o1 + [H] | 120.6 |
| methoxy | COc1ccc2cc(SC)oc2c1 | COc1ccc2[c]c(SC)oc2c1 + [H] | 120.3 |